# Conformers, computed (isolated molecules, atoms numbered as in the SMILES, hydrogens last, from a machine-learned potential, ±0.4 kJ/mol)

## C(#C[C@@H]1COCSC1)c1ncccn1

{"conformer": "1", "shape": "C2 on C3 equatorial", "relative_energy_kj_per_mol": 0.0}
{"conformer": "2", "shape": "C2 on C3 axial", "relative_energy_kj_per_mol": 9.4}
{"conformer": "3", "shape": "differs in other angles", "relative_energy_kj_per_mol": 23.7}
{"conformer": "4", "shape": "differs in other angles", "relative_energy_kj_per_mol": 26.6}

## C(#C[C@@H]1CS[C@@H]2OCCCCC[C@@H]2C1)c1cnccn1

{"conformer": "1", "shape": "C2 on C3 equatorial; O7 on C6 axial; C12 on C13 equatorial", "relative_energy_kj_per_mol": 0.0}
{"conformer": "2", "shape": "differs in other angles", "relative_energy_kj_per_mol": 21.4}
{"conformer": "3", "shape": "differs in other angles", "relative_energy_kj_per_mol": 23.4}
{"conformer": "4", "shape": "differs in other angles", "relative_energy_kj_per_mol": 24.0}
{"conformer": "5", "shape": "differs in other angles", "relative_energy_kj_per_mol": 25.9}